Computed positions (Å) and forces (meV/Å, ±9), a distorted molecule. Atoms in the order of the SMILES, hydrogens last

**S/C=C/C=C\C=C/Oc1ccccc1**

Energy above the relaxed shape: 1293 meV

{"atoms": ["S", "C", "C", "C", "C", "C", "C", "O", "C", "C", "C", "C", "C", "C", "H", "H", "H", "H", "H", "H", "H", "H", "H", "H", "H", "H"],
 "positions": [[5.928, -3.203, 1.172], [5.118, -1.77, 0.591], [3.801, -1.508, 0.634], [3.244, -0.274, 0.13], [1.935, 0.066, 0.124], [0.85, -0.76, 0.603], [-0.431, -0.366, 0.634], [-0.865, 1.158, 0.22], [-2.065, 1.085, -0.196], [-2.634, 2.337, 0.011], [-3.906, 2.597, -0.481], [-4.61, 1.614, -1.172], [-4.027, 0.372, -1.377], [-2.748, 0.098, -0.896], [4.836, -3.83, 1.623], [5.806, -1.051, 0.166], [3.133, -2.245, 1.065], [3.955, 0.439, -0.273], [1.661, 1.033, -0.273], [1.048, -1.756, 0.97], [-1.234, -1.001, 0.984], [-2.075, 3.085, 0.553], [-4.35, 3.568, -0.319], [-5.6, 1.819, -1.552], [-4.559, -0.394, -1.925], [-2.283, -0.857, -1.086]],
 "forces": [[-7.0, 43.0, -26.0], [18.0, -44.0, 33.0], [-26.0, -40.0, 6.0], [-75.0, -32.0, 27.0], [191.0, 42.0, -37.0], [-393.0, 789.0, -210.0], [253.0, 2650.0, -528.0], [5845.0, -6242.0, 2527.0], [-3658.0, 2017.0, -1357.0], [-1993.0, 424.0, -502.0], [191.0, 184.0, 190.0], [-111.0, -106.0, -117.0], [-52.0, 97.0, 96.0], [236.0, -233.0, 79.0], [-9.0, -3.0, 0.0], [13.0, 16.0, -7.0], [14.0, 11.0, -3.0], [-17.0, 0.0, 2.0], [-55.0, 1.0, 6.0], [-66.0, -88.0, -7.0], [-285.0, 575.0, -95.0], [32.0, -41.0, -20.0], [-57.0, 33.0, -19.0], [-5.0, -8.0, -2.0], [5.0, -3.0, 9.0], [9.0, -43.0, -45.0]]}